# Electron affinities of radicals (calculated, gas phase, 298.15 K, ±0.5 kcal/mol)

radical: anion, electron affinity (kcal/mol)
CC[CH]C#N: CC[CH-]C#N, 30.8
N#C[CH]CS(N)(=O)=O: N#C[CH-]CS(N)(=O)=O, 57.2
N#CC[CH]S(N)(=O)=O: N#CC[CH-]S(N)(=O)=O, 59.5
N#CCCS([NH])(=O)=O: N#CCCS([NH-])(=O)=O, 87.2
[C]#Cc1csc(F)n1: [C-]#Cc1csc(F)n1, 79.3
C[Si](C)(C)CC([CH]C(=O)O)CO: C[Si](C)(C)CC([CH-]C(=O)O)CO, 52.3
C[Si](C)(C)CC(CO)CC([O])=O: C[Si](C)(C)CC(CO)CC(=O)[O-], 90.3
[CH2]C(=O)CC(Cl)Cl: [CH2-]C(=O)CC(Cl)Cl, 54.2